## Geometry (computed, isolated molecules, Å, at the energy minimum)

### Nc1nnsc1OCc1ccnnc1, C7H7N5OS

Rotational constants (GHz): 1.285, 0.387, 0.363

21
Nc1nnsc1OCc1ccnnc1
S 0.2404 -2.1712 -0.3639
C 0.8058 1.3853 0.8475
C 1.9600 1.7229 1.5492
N 2.2426 1.2834 2.7738
C 0.2725 0.1027 2.7520
N 1.3875 0.4626 3.3807
N 0.3586 -2.0747 -2.8288
H 2.7051 2.3766 1.1185
C -0.5776 -0.8842 -1.1221
H -2.1704 0.8232 1.0887
C -1.3816 0.1132 0.8485
C -0.0829 0.5397 1.4758
H -0.3634 -0.5766 3.3066
C -0.3877 -1.0015 -2.4804
H -1.6809 -0.8717 1.2174
N 0.7697 -2.7940 -1.8345
O -1.3216 0.1013 -0.5726
H 0.6258 1.7596 -0.1505
H -0.8555 -0.5187 -4.3589
N -0.8320 -0.1019 -3.4415
H -1.7144 0.3239 -3.2055

### Nc1nnsc1S[C@@](N)(F)Cl, C3H4ClFN4S2

Rotational constants (GHz): 1.256, 0.553, 0.488

15
Nc1nnsc1S[C@@](N)(F)Cl
N -2.8531 0.8244 -0.8349
H -0.1073 0.2461 -3.3210
H 1.1961 1.1751 2.7605
C -0.9435 -0.0790 -1.5350
S -2.2937 0.0931 0.5446
N 0.6544 0.4296 2.3453
Cl 1.9969 0.9903 0.2034
C 1.3550 -0.2265 1.3276
S 0.3359 -1.4898 0.4963
F 2.4350 -0.9549 1.7795
N -0.0522 -0.3755 -2.5320
H 0.3347 -0.2273 3.0434
N -2.0527 0.6558 -1.8395
H 0.8857 -0.5672 -2.2217
C -0.8911 -0.4941 -0.2163

### Nc1nocc1NC(=O)CS, C5H7N3O2S

Rotational constants (GHz): 2.034, 0.524, 0.438

18
Nc1nocc1NC(=O)CS
H -2.3140 -1.0520 -1.8390
N -0.5714 0.2599 0.1554
C -0.1448 0.8893 2.4773
H 2.3117 -0.1644 -0.4626
O 1.2544 -0.5630 1.2288
H 0.4874 1.7764 2.5115
C -0.3392 -0.3450 -1.0877
H 0.1139 0.2750 3.3344
C -1.2529 -0.8944 -1.9211
S -1.8436 1.4979 2.6094
C 0.2382 0.1125 1.2285
C 0.8886 -0.4418 -1.8171
H -2.4158 0.3079 2.8236
N 2.1129 0.0540 -1.4303
H -1.4030 0.8153 0.2853
H 2.8511 -0.2302 -2.0552
O -0.6735 -1.2836 -3.0602
N 0.6999 -1.0138 -2.9809

### Nc1nocc1OC(=O)Nc1nnc2c(NO)c(F)nnc2n1, C9H6FN9O4

Rotational constants (GHz): 0.580, 0.129, 0.106

29
Nc1nocc1OC(=O)Nc1nnc2c(NO)c(F)nnc2n1
O -1.7772 1.3523 0.9972
O 5.1883 -0.6952 -1.4159
N 2.1946 1.3817 -0.1076
N 1.0969 -3.1903 -1.2277
N 0.2123 0.0029 -0.0639
C -1.0865 2.4890 0.9626
H 4.9105 -2.6063 -1.9284
C -3.8734 0.1818 1.1038
N 0.3407 -2.1869 -0.7516
C -3.1297 1.3881 1.2083
H 0.8178 3.0756 0.6368
O -5.2516 1.7868 1.5563
C 0.8465 1.1203 0.1295
N 2.9046 0.4149 -0.5624
N 0.2325 2.2566 0.6064
H -3.9649 3.4068 1.6566
C 2.3359 -0.7974 -0.7887
C 2.3565 -3.0419 -1.4697
H 4.5736 -0.0043 -1.0736
N -3.3310 -1.0584 0.8909
H -2.4409 -1.0618 0.4165
N -5.1472 0.4063 1.3044
C 0.9612 -1.0267 -0.5421
C -4.0351 2.3499 1.4900
H -3.9769 -1.7537 0.5599
O -1.5036 3.5856 1.2140
N 4.4042 -1.8152 -1.5714
C 3.1145 -1.8625 -1.2882
F 3.0274 -4.0979 -1.9419

### Nc1nsc(NC(=O)NCNB(O)OCCO)n1, C6H13BN6O4S

Rotational constants (GHz): 0.535, 0.289, 0.234

31
Nc1nsc(NC(=O)NCNB(O)OCCO)n1
H -4.6862 -0.2328 2.9510
O 1.5851 -0.8450 -0.5691
H 0.4508 -1.5886 0.9897
O -1.1066 -1.6802 -1.2336
C 0.1734 1.9508 -0.8339
S -1.8119 2.3270 1.5405
H -0.8632 0.1916 -1.2210
H 3.6067 1.6578 0.1464
N -2.9740 1.4886 2.3858
N 1.0565 1.6047 -1.8308
C 0.9487 -1.9337 0.0776
C -1.7175 1.0931 0.3542
H 1.6773 -2.7063 0.3481
O 3.0825 -0.4758 1.3059
H 0.9118 0.6691 -2.1770
N -4.0453 -0.5961 2.2663
H 2.7847 -1.3212 1.6363
H -4.4873 -1.1568 1.5582
O 0.2985 2.9071 -0.0969
H -1.6872 -1.4904 -0.4785
C -0.0653 -2.5601 -0.8537
H 2.9943 1.6336 -2.4822
H 0.4312 -2.8599 -1.7749
N -2.5109 0.0736 0.6074
B 2.5317 -0.0945 0.1063
C -3.1902 0.3600 1.7637
H -0.4674 -3.4564 -0.3742
N 2.9688 1.1362 -0.4291
N -0.9047 1.0894 -0.7429
H 2.5620 2.9389 -1.3716
C 2.4534 1.8760 -1.5681

### Nc1nsnc1O, C2H3N3OS

Rotational constants (GHz): 3.889, 2.384, 1.480

10
Nc1nsnc1O
S -0.5314 2.3180 -0.5302
H 1.1212 -1.2367 -1.8394
C -0.3590 0.3003 0.7016
O -0.3751 -0.6649 1.6406
C 0.1367 0.0242 -0.6175
H -0.7327 -0.2837 2.4485
H 0.8606 -1.8242 -0.2766
N 0.0997 1.0722 -1.4013
N 0.5405 -1.2261 -1.0189
N -0.7604 1.5212 0.8932